# Reaction energies (computed, gas phase, 298.15 K, ±3 kJ/mol)

reaction: type; reaction enthalpy (kJ/mol); ΔG (kJ/mol)
COCC1CCC(=O)N1 + C -> CC1CCC(=O)N1 + COC: exchange of groups with methane; 25.3; 19.5
COCC1CCC(=O)N1 + ClCl -> COC(Cl)C1CCC(=O)N1 + Cl: chlorination of a saturated carbon; -143.5; -140.2
COCC1CCC(=O)N1 + ClCl -> COCC1(Cl)CCC(=O)N1 + Cl: chlorination of a saturated carbon; -136.9; -133.5
CP(C)C1CCC(=O)N1 + ClCl -> CP(C)C1NC(=O)CC1Cl + Cl: chlorination of a saturated carbon; -122.3; -118.4
CP(C)C1CCC(=O)N1 + ClCl -> CP(CCl)C1CCC(=O)N1 + Cl: chlorination of a saturated carbon; -110.3; -107.5
CS(=O)(=O)C1CCC(=O)N1 + ClCl -> O=C1CCC(S(=O)(=O)CCl)N1 + Cl: chlorination of a saturated carbon; -96.0; -93.1
CS(=O)(=O)C1CCC(=O)N1 + ClCl -> CS(=O)(=O)C1CC(Cl)C(=O)N1 + Cl: chlorination of a saturated carbon; -106.1; -104.0
CS(=O)C1CCC(=O)N1 + ClCl -> CS(=O)C1NC(=O)CC1Cl + Cl: chlorination of a saturated carbon; -117.2; -116.4
CS(=O)C1CCC(=O)N1 + ClCl -> CS(=O)C1CC(Cl)C(=O)N1 + Cl: chlorination of a saturated carbon; -108.0; -107.7
Cc1ccc(C2CCC(=O)N2)cc1 + ClCl -> Cc1ccc(C2CCC(=O)N2)cc1Cl + Cl: chlorination of the aromatic ring; -126.1; -120.8
Cc1ccc(C2CCC(=O)N2)cc1 + ClCl -> Cc1ccc(C2(Cl)CCC(=O)N2)cc1 + Cl: chlorination of a saturated carbon; -136.1; -131.8
Cc1ccc(C2CCC(=O)N2)cc1 + ClCl -> O=C1CCC(c2ccc(CCl)cc2)N1 + Cl: chlorination of a saturated carbon; -113.1; -108.6
Cc1ccc(C2CCC(=O)N2)cc1 + O[N+](=O)[O-] -> Cc1ccc(C2CCC(=O)N2)cc1[N+](=O)[O-] + O: nitration of the aromatic ring with nitric acid; -118.6; -108.6
N#CCC1CCC(=O)N1 + ClCl -> N#CCC1(Cl)CCC(=O)N1 + Cl: chlorination of a saturated carbon; -135.8; -132.1
N#CCC1CCC(=O)N1 + C -> CC#N + CC1CCC(=O)N1: exchange of groups with methane; 1.8; -2.7
N#CCC1CCC(=O)N1 + O -> NC(=O)CC1CCC(=O)N1: addition of water to the C≡N bond; -82.3; -35.5
N#CCC1CCC(=O)N1 + ClCl -> N#CC(Cl)C1CCC(=O)N1 + Cl: chlorination of a saturated carbon; -100.7; -98.2